Enthalpies of isomers, computed (gas phase, 298.15 K)

C14H24ClNO3S (±1.3 kJ/mol):

{"isomer": "CCCOC(=O)[C@]1(CCO)CC[C@]2(Cl)[C@@H](N)C[C@@]12SC", "delta_h_relative_to_the_lowest_isomer_listed_kj_per_mol": 119.8}
{"isomer": "CCCOC(=O)[C@]1(CCO)CC[C@]2(Cl)[C@@H](N)C[C@]12SC", "delta_h_relative_to_the_lowest_isomer_listed_kj_per_mol": 0.0}

C4H6O3S (±0.8 kJ/mol):

{"isomer": "C[S@](=O)[C@H]1O[C@H]1C=O", "delta_h_relative_to_the_lowest_isomer_listed_kj_per_mol": 5.3}
{"isomer": "C[S@](=O)[C@@H]1O[C@@H]1C=O", "delta_h_relative_to_the_lowest_isomer_listed_kj_per_mol": 4.8}
{"isomer": "C[S@](=O)[C@@H]1O[C@H]1C=O", "delta_h_relative_to_the_lowest_isomer_listed_kj_per_mol": 3.5}
{"isomer": "C[S@](=O)[C@H]1O[C@@H]1C=O", "delta_h_relative_to_the_lowest_isomer_listed_kj_per_mol": 0.0}

C11H14N2O (±1 kJ/mol):

{"isomer": "C=C[C@H](N)O/C=C/c1ccc(N)cc1", "delta_h_relative_to_the_lowest_isomer_listed_kj_per_mol": 5.0}
{"isomer": "C=C[C@H](N)O/C=C\\c1ccc(N)cc1", "delta_h_relative_to_the_lowest_isomer_listed_kj_per_mol": 0.0}

C9H15NO2 (±2 kJ/mol):

{"isomer": "C=C[C@]1(CN)COC[C@@H]1C(C)=O", "delta_h_relative_to_the_lowest_isomer_listed_kj_per_mol": 168.3}
{"isomer": "C1C[C@H]2[C@H]3CCOC[C@@H]3O[C@H]2N1", "delta_h_relative_to_the_lowest_isomer_listed_kj_per_mol": 129.6}
{"isomer": "NC(=O)[C@H]1C[C@H]2CCCO[C@H]2C1", "delta_h_relative_to_the_lowest_isomer_listed_kj_per_mol": 0.0}

C15H20N4 (±3 kJ/mol):

{"isomer": "C#C[C@H]1CC[C@@]2(NCc3cccc(C)n3)CNN[C@@H]12", "delta_h_relative_to_the_lowest_isomer_listed_kj_per_mol": 275.0}
{"isomer": "c1cc(CCC[C@H]2CCNCN2)c2ccnnc2c1", "delta_h_relative_to_the_lowest_isomer_listed_kj_per_mol": 113.7}
{"isomer": "c1cc(/N=N/C2CCCCCCC2)c2[nH]cnc2c1", "delta_h_relative_to_the_lowest_isomer_listed_kj_per_mol": 92.5}
{"isomer": "CCc1ccc2c(n1)CC[C@](C)(Cc1cnn[nH]1)C2", "delta_h_relative_to_the_lowest_isomer_listed_kj_per_mol": 27.7}
{"isomer": "C[C@H](CC1NCCCN1)c1ncnc2ccccc12", "delta_h_relative_to_the_lowest_isomer_listed_kj_per_mol": 0.0}

C10H14FN3O3 (±1.1 kJ/mol):

{"isomer": "CN[C@@H]1C[C@@H](C(=O)NCOc2cc(F)on2)C1", "delta_h_relative_to_the_lowest_isomer_listed_kj_per_mol": 13.9}
{"isomer": "CN[C@@H]1C[C@H](C(=O)NCOc2cc(F)on2)C1", "delta_h_relative_to_the_lowest_isomer_listed_kj_per_mol": 0.0}

C4H5Cl2NO (±0.8 kJ/mol):

{"isomer": "O=C(CCCl)/N=C/Cl", "delta_h_relative_to_the_lowest_isomer_listed_kj_per_mol": 3.4}
{"isomer": "O=C(CCCl)/N=C\\Cl", "delta_h_relative_to_the_lowest_isomer_listed_kj_per_mol": 0.0}

C11H11F5O2 (±3 kJ/mol):

{"isomer": "CC(C)c1cocc1C(F)(F)C(=O)CC(F)(F)F", "delta_h_relative_to_the_lowest_isomer_listed_kj_per_mol": 81.9}
{"isomer": "FC(F)COCOCc1ccc(C(F)(F)F)cc1", "delta_h_relative_to_the_lowest_isomer_listed_kj_per_mol": 79.3}
{"isomer": "O[C@H](Cc1ccc(C(F)(F)F)cc1)[C@H](O)C(F)F", "delta_h_relative_to_the_lowest_isomer_listed_kj_per_mol": 0.0}